## Computed enthalpies of homolysis (isolated molecules, 298.15 K, machine-learned potential, ±0.5 kcal/mol)

### NCc1ccsc1

bond: radicals formed | enthalpy of homolysis (kcal/mol)
C-N: [NH2] + [CH2]c1ccsc1 | 73.6
C-C: [CH2]N + [c]1ccsc1 | 97.9
N-H: [NH]Cc1ccsc1 + [H] | 100.7
C-H: N[CH]c1ccsc1 + [H] | 82.5
C-H: NCc1[c]csc1 + [H] | 115.1
C-H: NCc1c[c]sc1 + [H] | 117.4
C-H: NCc1[c]scc1 + [H] | 117.8

### NCc1cscc1-c1ccccc1

C-N: [NH2] + [CH2]c1cscc1-c1ccccc1 | 73.9
C-C: [CH2]N + [c]1cscc1-c1ccccc1 | 97.5
C-C: NCc1[c]csc1 + [c]1ccccc1 | 120.3
N-H: [NH]Cc1cscc1-c1ccccc1 + [H] | 100.6
C-H: N[CH]c1cscc1-c1ccccc1 + [H] | 81.2
C-H: NCc1[c]scc1-c1ccccc1 + [H] | 117.4
C-H: NCc1cs[c]c1-c1ccccc1 + [H] | 117.7
C-H: NCc1cscc1-c1[c]cccc1 + [H] | 112.0
C-H: NCc1cscc1-c1c[c]ccc1 + [H] | 112.4
C-H: NCc1cscc1-c1cc[c]cc1 + [H] | 112.7

### NCc1cscc1Br

C-N: [NH2] + [CH2]c1cscc1Br | 74.4
C-C: [CH2]N + Brc1[c]csc1 | 100.9
C-Br: NCc1[c]csc1 + [Br] | 84.5
N-H: [NH]Cc1cscc1Br + [H] | 101.1
C-H: N[CH]c1cscc1Br + [H] | 81.3
C-H: NCc1[c]scc1Br + [H] | 117.6
C-H: NCc1cs[c]c1Br + [H] | 119.1